Effects of one substituent (calculated, isolated molecules, 298.15 K, ±0.02 eV)

Bond dissociation enthalpy:

substituent: molecule | product | bond dissociation enthalpy (eV)
- hydroxymethyl: O=C(O)CCC=C=CCO | O=C(O)C[CH]C=C=CCO + [H] | 3.730
- dihydroxyboryl: O=C(O)CCC=C=CB(O)O | O=C(O)C[CH]C=C=CB(O)O + [H] | 3.756
- H: C=C=CCCC(=O)O | C=C=C[CH]CC(=O)O + [H] | 3.773
- 4-nitrophenyl: O=C(O)CCC=C=Cc1ccc([N+](=O)[O-])cc1 | O=C(O)C[CH]C=C=Cc1ccc([N+](=O)[O-])cc1 + [H] | 3.801
- isopropenyl: C=C(C)C=C=CCCC(=O)O | C=C(C)C=C=C[CH]CC(=O)O + [H] | 3.819
- acetyl: CC(=O)C=C=CCCC(=O)O | CC(=O)C=C=C[CH]CC(=O)O + [H] | 3.822

- hydroxy: CCc1cccc(O)c1 | [CH2]Cc1cccc(O)c1 + [H] | 4.407
- tert-butyl: CCc1cccc(C(C)(C)C)c1 | [CH2]Cc1cccc(C(C)(C)C)c1 + [H] | 4.408
- methoxy: CCc1cccc(OC)c1 | [CH2]Cc1cccc(OC)c1 + [H] | 4.408
- dimethylamino: CCc1cccc(N(C)C)c1 | [CH2]Cc1cccc(N(C)C)c1 + [H] | 4.408
- amino: CCc1cccc(N)c1 | [CH2]Cc1cccc(N)c1 + [H] | 4.409
- methylthio: CCc1cccc(SC)c1 | [CH2]Cc1cccc(SC)c1 + [H] | 4.410
- methyl: CCc1cccc(C)c1 | [CH2]Cc1cccc(C)c1 + [H] | 4.411
- cyclopropyl: CCc1cccc(C2CC2)c1 | [CH2]Cc1cccc(C2CC2)c1 + [H] | 4.411
- ethyl: CCc1cccc(CC)c1 | [CH2]Cc1cccc(CC)c1 + [H] | 4.411
- acetyl: CCc1cccc(C(C)=O)c1 | [CH2]Cc1cccc(C(C)=O)c1 + [H] | 4.411
- aminomethyl: CCc1cccc(CN)c1 | [CH2]Cc1cccc(CN)c1 + [H] | 4.412
- hydroxymethyl: CCc1cccc(CO)c1 | [CH2]Cc1cccc(CO)c1 + [H] | 4.412
- phenyl: CCc1cccc(-c2ccccc2)c1 | [CH2]Cc1cccc(-c2ccccc2)c1 + [H] | 4.413
- isopropyl: CCc1cccc(C(C)C)c1 | [CH2]Cc1cccc(C(C)C)c1 + [H] | 4.413
- ethynyl: C#Cc1cccc(CC)c1 | C#Cc1cccc(C[CH2])c1 + [H] | 4.413
- acetoxy: CCc1cccc(OC(C)=O)c1 | [CH2]Cc1cccc(OC(C)=O)c1 + [H] | 4.414
- benzyl: CCc1cccc(Cc2ccccc2)c1 | [CH2]Cc1cccc(Cc2ccccc2)c1 + [H] | 4.414
- vinyl: C=Cc1cccc(CC)c1 | [CH2]Cc1cccc(C=C)c1 + [H] | 4.414
- methoxycarbonyl: CCc1cccc(C(=O)OC)c1 | [CH2]Cc1cccc(C(=O)OC)c1 + [H] | 4.414
- mercapto: CCc1cccc(S)c1 | [CH2]Cc1cccc(S)c1 + [H] | 4.414
- fluoro: CCc1cccc(F)c1 | [CH2]Cc1cccc(F)c1 + [H] | 4.416
- chloro: CCc1cccc(Cl)c1 | [CH2]Cc1cccc(Cl)c1 + [H] | 4.416
- formyl: CCc1cccc(C=O)c1 | [CH2]Cc1cccc(C=O)c1 + [H] | 4.417
- acetamido: CCc1cccc(NC(C)=O)c1 | [CH2]Cc1cccc(NC(C)=O)c1 + [H] | 4.417
- bromo: CCc1cccc(Br)c1 | [CH2]Cc1cccc(Br)c1 + [H] | 4.417
- trifluoromethyl: CCc1cccc(C(F)(F)F)c1 | [CH2]Cc1cccc(C(F)(F)F)c1 + [H] | 4.418
- carbamoyl: CCc1cccc(C(N)=O)c1 | [CH2]Cc1cccc(C(N)=O)c1 + [H] | 4.419
- carboxy: CCc1cccc(C(=O)O)c1 | [CH2]Cc1cccc(C(=O)O)c1 + [H] | 4.419
- nitro: CCc1cccc([N+](=O)[O-])c1 | [CH2]Cc1cccc([N+](=O)[O-])c1 + [H] | 4.419
- cyano: CCc1cccc(C#N)c1 | [CH2]Cc1cccc(C#N)c1 + [H] | 4.419
- methylsulfonyl: CCc1cccc(S(C)(=O)=O)c1 | [CH2]Cc1cccc(S(C)(=O)=O)c1 + [H] | 4.420

Hydrolysis of the C(=O)-N bond with O:

substituent: molecule | product | reaction enthalpy (eV)
- fluoro: NCC(=O)NCF | NCC(=O)O + NCF | 0.115
- trifluoromethoxy: NCC(=O)NCOC(F)(F)F | NCC(=O)O + NCOC(F)(F)F | 0.162
- cyano: N#CCNC(=O)CN | N#CCN + NCC(=O)O | 0.229
- phenoxy: NCC(=O)NCOc1ccccc1 | NCC(=O)O + NCOc1ccccc1 | 0.244
- methoxy: COCNC(=O)CN | COCN + NCC(=O)O | 0.244
- acetoxy: CC(=O)OCNC(=O)CN | CC(=O)OCN + NCC(=O)O | 0.251
- ethynyl: C#CCNC(=O)CN | C#CCN + NCC(=O)O | 0.255
- propynyl: CC#CCNC(=O)CN | CC#CCN + NCC(=O)O | 0.276
- methoxycarbonyl: COC(=O)CNC(=O)CN | COC(=O)CN + NCC(=O)O | 0.293
- carboxy: NCC(=O)NCC(=O)O | NCC(=O)O + NCC(=O)O | 0.295
- mercapto: NCC(=O)NCS | NCC(=O)O + NCS | 0.297
- 2-furyl: NCC(=O)NCc1ccco1 | NCC(=O)O + NCc1ccco1 | 0.298
- methylsulfonyl: CS(=O)(=O)CNC(=O)CN | CS(=O)(=O)CN + NCC(=O)O | 0.310
- methylsulfinyl: CS(=O)CNC(=O)CN | CS(=O)CN + NCC(=O)O | 0.310
- formyl: NCC(=O)NCC=O | NCC(=O)O + NCC=O | 0.311
- oxiranyl: NCC(=O)NCC1CO1 | NCC(=O)O + NCC1CO1 | 0.331
- 4-pyridyl: NCC(=O)NCc1ccncc1 | NCC(=O)O + NCc1ccncc1 | 0.331
- fluoromethyl: NCC(=O)NCCF | NCC(=O)O + NCCF | 0.331
- isopropenyl: C=C(C)CNC(=O)CN | C=C(C)CN + NCC(=O)O | 0.334
- 4-nitrophenyl: NCC(=O)NCc1ccc([N+](=O)[O-])cc1 | NCC(=O)O + NCc1ccc([N+](=O)[O-])cc1 | 0.337
- 4-(trifluoromethyl)phenyl: NCC(=O)NCc1ccc(C(F)(F)F)cc1 | NCC(=O)O + NCc1ccc(C(F)(F)F)cc1 | 0.339
- chloromethyl: NCC(=O)NCCCl | NCC(=O)O + NCCCl | 0.340
- amino: NCNC(=O)CN | NCC(=O)O + NCN | 0.341
- silyl: NCC(=O)NC[SiH3] | NCC(=O)O + NC[SiH3] | 0.341
- propargyl: C#CCCNC(=O)CN | C#CCCN + NCC(=O)O | 0.341
- cyclopropyl: NCC(=O)NCC1CC1 | NCC(=O)O + NCC1CC1 | 0.341
- methyl: CCNC(=O)CN | CCN + NCC(=O)O | 0.343
- hydroxymethyl: NCC(=O)NCCO | NCC(=O)O + NCCO | 0.343
- carboxymethyl: NCC(=O)NCCC(=O)O | NCC(=O)O + NCCC(=O)O | 0.344
- 4-chlorophenyl: NCC(=O)NCc1ccc(Cl)cc1 | NCC(=O)O + NCc1ccc(Cl)cc1 | 0.345
- 4-fluorophenyl: NCC(=O)NCc1ccc(F)cc1 | NCC(=O)O + NCc1ccc(F)cc1 | 0.348
- cyclobutyl: NCC(=O)NCC1CCC1 | NCC(=O)O + NCC1CCC1 | 0.349
- ethyl: CCCNC(=O)CN | CCCN + NCC(=O)O | 0.349
- 4-methoxyphenyl: COc1ccc(CNC(=O)CN)cc1 | COc1ccc(CN)cc1 + NCC(=O)O | 0.351
- 2-oxopropyl: CC(=O)CCNC(=O)CN | CC(=O)CCN + NCC(=O)O | 0.357
- cyanomethyl: N#CCCNC(=O)CN | N#CCCN + NCC(=O)O | 0.363
- benzyl: NCC(=O)NCCc1ccccc1 | NCC(=O)O + NCCc1ccccc1 | 0.369
- tert-butyl: CC(C)(C)CNC(=O)CN | CC(C)(C)CN + NCC(=O)O | 0.379
- trimethylsilyl: C[Si](C)(C)CNC(=O)CN | C[Si](C)(C)CN + NCC(=O)O | 0.387
- 2-hydroxyethyl: NCC(=O)NCCCO | NCC(=O)O + NCCCO | 0.434